Bond lengths and angles of C[C@@H]1[C@H](N)CC[C@H]1C(F)(F)F, computed (gas phase, atoms numbered as in the SMILES, hydrogens last)

bond: length (Å)
- C1-C2: 1.520
- C2-C3: 1.533
- C3-N4: 1.464
- C3-C5: 1.523
- C5-C6: 1.533
- C6-C7: 1.546
- C7-C8: 1.503
- C8-F9: 1.343
- C8-F10: 1.341
- C8-F11: 1.342
- C7-C2: 1.545

angle: value (degrees)
- C1-C2-C3: 114.9
- C1-C2-C7: 114.3
- C3-C2-C7: 103.6
- C2-C3-N4: 109.9
- C2-C3-C5: 102.4
- N4-C3-C5: 108.7
- C3-C5-C6: 103.9
- C5-C6-C7: 104.8
- C6-C7-C8: 111.6
- C6-C7-C2: 106.5
- C8-C7-C2: 112.1
- C7-C8-F9: 112.3
- C7-C8-F10: 111.8
- C7-C8-F11: 112.2